Computed conformers (gas phase, atoms numbered as in the SMILES, hydrogens last, ±0.4 kJ/mol)

COC(=O)c1nc(C)c(CC#N)[nH]1:

| conformer | shape | energy above the lowest (kJ/mol) |
| --- | --- | --- |
| 1 | C1-O2-C3-O4 0°; O2-C3-C5-N6 1°; C7-C9-C10-C11 153° | 0.00 |
| 2 | C1-O2-C3-O4 0°; O2-C3-C5-N6 -179°; C7-C9-C10-C11 166° | 6.19 |

COC(=O)c1nc(C)cc(C)c1O:

| conformer | shape | energy above the lowest (kJ/mol) |
| --- | --- | --- |
| 1 | C1-O2-C3-O4 0°; O2-C3-C5-N6 0°; C10-C12-O13-H24 -180°; hydrogen bond O13-H···O4 1.73 Å | 0.00 |
| 2 | C1-O2-C3-O4 0°; O2-C3-C5-N6 -180°; C10-C12-O13-H24 -180° | 20.89 |
| 3 | C1-O2-C3-O4 -160°; O2-C3-C5-N6 16°; C10-C12-O13-H24 173°; hydrogen bond O13-H···O4 1.69 Å | 30.30 |

COC(=O)c1nc(Cl)ccc1Nc1cnnc(NO)n1:

| conformer | shape | energy above the lowest (kJ/mol) |
| --- | --- | --- |
| 1 | C1-O2-C3-O4 0°; O2-C3-C5-N6 2°; C10-C11-N12-C13 -3°; C11-N12-C13-C14 179°; N16-C17-N18-O19 16°; hydrogen bond N12-H···O4 1.78 Å; hydrogen bond O19-H···N16 1.92 Å | 0.00 |
| 2 | C1-O2-C3-O4 0°; O2-C3-C5-N6 -5°; C10-C11-N12-C13 9°; C11-N12-C13-C14 -178°; N16-C17-N18-O19 148°; hydrogen bond N12-H···O4 1.79 Å | 1.66 |
| 3 | C1-O2-C3-O4 0°; O2-C3-C5-N6 -10°; C10-C11-N12-C13 26°; C11-N12-C13-C14 180°; N16-C17-N18-O19 -161°; hydrogen bond N12-H···O4 1.81 Å; hydrogen bond O19-H···N20 1.98 Å | 9.86 |

COC(=O)c1nc(Cl)n(C(=O)OC=O)n1:

| conformer | shape | energy above the lowest (kJ/mol) |
| --- | --- | --- |
| 1 | C1-O2-C3-O4 0°; O2-C3-C5-N6 -180°; C7-N9-C10-O11 -1°; N9-C10-O12-C13 -179°; C10-O12-C13-O14 -180° | 0.00 |
| 2 | C1-O2-C3-O4 0°; O2-C3-C5-N6 0°; C7-N9-C10-O11 0°; N9-C10-O12-C13 -180°; C10-O12-C13-O14 -179° | 1.12 |
| 3 | C1-O2-C3-O4 0°; O2-C3-C5-N6 1°; C7-N9-C10-O11 12°; N9-C10-O12-C13 67°; C10-O12-C13-O14 10° | 1.95 |
| 4 | C1-O2-C3-O4 0°; O2-C3-C5-N6 179°; C7-N9-C10-O11 11°; N9-C10-O12-C13 68°; C10-O12-C13-O14 9° | 2.71 |
| 5 | C1-O2-C3-O4 0°; O2-C3-C5-N6 -179°; C7-N9-C10-O11 179°; N9-C10-O12-C13 180°; C10-O12-C13-O14 180° | 5.33 |

COC(=O)c1nc(Cl)n[nH]1:

| conformer | shape | energy above the lowest (kJ/mol) |
| --- | --- | --- |
| 1 | C1-O2-C3-O4 0°; O2-C3-C5-N6 0° | 0.00 |
| 2 | C1-O2-C3-O4 0°; O2-C3-C5-N6 -179° | 7.02 |
| 3 | C1-O2-C3-O4 178°; O2-C3-C5-N6 -3° | 23.83 |

COC(=O)c1nc(Cl)nc(/C=N/OP(C)C)n1:

| conformer | shape | energy above the lowest (kJ/mol) |
| --- | --- | --- |
| 1 | C1-O2-C3-O4 0°; O2-C3-C5-N6 0°; N9-C10-C11-N12 0°; C11-N12-O13-P14 180°; N12-O13-P14-C15 -51° | 0.00 |
| 2 | C1-O2-C3-O4 0°; O2-C3-C5-N6 1°; N9-C10-C11-N12 180°; C11-N12-O13-P14 -179°; N12-O13-P14-C15 51° | 0.37 |
| 3 | C1-O2-C3-O4 0°; O2-C3-C5-N6 176°; N9-C10-C11-N12 -1°; C11-N12-O13-P14 180°; N12-O13-P14-C15 51° | 0.68 |
| 4 | C1-O2-C3-O4 0°; O2-C3-C5-N6 -180°; N9-C10-C11-N12 180°; C11-N12-O13-P14 180°; N12-O13-P14-C15 51° | 0.80 |
| 5 | C1-O2-C3-O4 0°; O2-C3-C5-N6 0°; N9-C10-C11-N12 5°; C11-N12-O13-P14 -180°; N12-O13-P14-C15 176° | 5.64 |